Computed geometry (isolated molecules, Å, at the energy minimum)

COCC(O)(O)C(C)=O, C5H10O4

19
C5H10O4
H -3.178 0.384 0.649
H 1.325 2.076 0.834
H 1.694 -1.686 -0.939
C -0.640 -0.237 0.744
H 0.358 -0.952 -1.825
H -0.645 -1.304 0.498
H -3.124 0.792 -1.081
H 2.026 -0.636 -2.349
H -1.088 -0.103 1.733
C -2.680 0.180 -0.302
C 1.415 0.398 -0.596
O 1.936 1.449 -0.898
H -2.816 -0.877 -0.551
O 0.862 1.486 1.449
C 1.384 -0.800 -1.490
C 0.788 0.262 0.809
O 1.520 -0.717 1.523
O -1.311 0.513 -0.236
H 2.175 -0.229 2.030

Rotational constants (GHz): 2.098, 1.260, 1.105

CN(C)c1cccnc1NN, C7H12N4

23
C7H12N4
H -1.297 1.729 -0.241
C -1.372 -0.149 1.791
N -1.240 -0.549 0.390
C -1.804 -1.869 0.184
H 0.636 -2.442 -0.258
H -2.428 -0.136 2.057
H -1.322 -2.640 0.800
H 2.905 -1.925 -1.158
C 2.213 -1.132 -0.919
N -0.044 3.251 -0.695
H -2.859 -1.839 0.452
H 0.587 3.094 -1.475
H 3.538 0.455 -1.488
C 0.939 -1.416 -0.411
H 0.501 3.767 -0.016
C 2.563 0.187 -1.102
H -1.717 -2.150 -0.863
C 0.077 -0.382 -0.107
N -0.330 1.992 -0.118
H -0.962 0.847 1.935
N 1.735 1.215 -0.845
H -0.851 -0.848 2.457
C 0.532 0.939 -0.370

Rotational constants (GHz): 1.416, 1.092, 0.671

O=C(Oc1cncc2ccccc12)c1ccccc1, C16H11NO2

30
C16H11NO2
H 1.554 0.667 -0.194
H -2.926 -0.423 -1.595
H 1.746 -0.330 -5.060
C -1.957 -0.356 -2.071
C -0.647 -0.679 0.891
C -0.771 -0.220 2.296
N -1.905 -0.619 -3.403
C 1.596 0.448 -1.251
H -1.550 2.461 4.212
H -0.322 -1.463 5.415
C -0.468 -1.136 3.303
H 3.688 0.796 -1.408
H -1.399 1.779 1.836
H -1.012 0.839 5.997
C -1.163 1.078 2.622
C 0.416 0.086 -1.940
C 2.784 0.520 -1.933
C -0.857 -0.017 -1.337
H -0.702 -0.760 -5.049
C -0.945 0.542 4.960
C -0.556 -0.754 4.634
C 0.471 -0.193 -3.324
C 1.710 -0.113 -4.001
H -0.166 -2.135 3.023
O -1.007 0.298 0.009
H 3.794 0.299 -3.831
C 2.846 0.236 -3.316
C -0.733 -0.542 -3.988
O -0.270 -1.765 0.548
C -1.248 1.456 3.956

Rotational constants (GHz): 0.902, 0.209, 0.188

c1nc2c(o1)CCSCC2, C7H9NOS

19
C7H9NOS
H 2.123 -1.450 -0.715
C 1.391 -0.656 -0.874
H -2.864 0.732 -1.018
C -0.012 0.611 0.914
O 0.203 0.897 2.243
C -1.932 0.272 -0.693
C 0.216 -1.217 -1.657
C 1.394 0.332 2.522
S -1.000 -0.001 -2.213
H -0.307 -1.984 -1.084
H -2.174 -0.698 -0.255
H -1.952 1.361 1.152
C 1.052 -0.106 0.472
H 1.882 0.114 -1.473
C -1.258 1.175 0.329
H 0.579 -1.680 -2.574
H -1.045 2.140 -0.136
N 1.949 -0.274 1.532
H 1.758 0.432 3.528

Rotational constants (GHz): 2.332, 0.921, 0.691

C=C/C(=N\[C@]1(F)C[C@@H](OCC)CCN1)c1nc[nH]n1, C12H18FN5O

37
C12H18FN5O
N 3.697 -0.502 -2.366
F -0.181 1.567 0.474
N 2.095 0.342 -3.725
C -0.857 -0.691 0.296
H 3.135 -0.136 -5.528
H -0.910 -1.484 -0.453
H 4.902 -1.089 -3.908
H -2.400 -1.685 1.402
C -2.174 -0.666 1.070
O -2.103 0.185 2.205
H -3.461 -0.870 -0.638
N -1.677 1.172 -1.165
C -0.671 -1.160 3.679
C 2.379 0.787 0.001
H -3.702 1.579 -1.058
H -0.021 -0.910 0.959
H -2.799 1.917 0.410
C -0.564 0.607 -0.465
H -2.821 -1.226 3.524
C -2.012 -0.490 3.444
N 4.035 -0.648 -3.662
C -2.919 1.201 -0.402
H -2.184 0.275 4.199
H -0.503 -1.979 2.981
H 4.274 1.303 -0.796
H 4.069 1.475 1.032
H -0.637 -1.571 4.688
C 3.075 -0.138 -4.454
H 0.136 -0.437 3.570
H 1.787 0.733 0.900
C -3.296 -0.157 0.175
H -1.766 0.708 -2.057
C 2.517 0.098 -2.450
H -4.214 -0.088 0.760
C 1.693 0.428 -1.257
N 0.435 0.343 -1.459
C 3.644 1.208 0.075

Rotational constants (GHz): 0.737, 0.202, 0.177

CNc1c(Br)cc(B(O)O/C=C/NN)nc1OC, C9H14BBrN4O3

32
C9H14BBrN4O3
O 1.237 -1.270 1.728
C 0.035 2.702 -2.817
C -2.606 0.098 0.099
H 0.572 3.154 -1.986
H 5.205 -1.979 3.314
H -4.567 1.092 -1.091
H 3.509 -3.925 4.275
N -0.181 0.923 -0.894
C -1.298 1.368 -1.409
H -3.394 2.518 -3.337
C -2.599 0.979 -0.977
Br -4.259 -0.486 0.808
H 3.329 -1.327 1.703
H 4.682 -3.060 2.205
H -3.567 0.767 -3.515
N -3.754 1.501 -1.525
H -1.453 -1.055 1.509
H 1.544 -2.831 3.722
C 2.455 -1.707 2.208
B 1.174 -0.407 0.681
H -4.983 1.768 -3.162
H -0.141 3.434 -3.598
N 4.847 -2.918 3.200
H 2.034 0.657 -0.630
C -3.920 1.645 -2.970
O -1.261 2.274 -2.407
O 2.300 0.065 0.082
C -0.223 0.051 0.150
C -1.428 -0.369 0.676
C 2.474 -2.527 3.262
N 3.623 -2.999 3.899
H 0.614 1.865 -3.203

Rotational constants (GHz): 0.458, 0.146, 0.111